Distorted molecules, calculated positions (Å) and forces (eV/Å, ±0.009). Atoms in the order of the SMILES, hydrogens last

**COC(=O)OCC(=O)O**

Energy above the relaxed shape: 1.590 eV

15
positions, forces
C 0.696 0.318 -2.894 2.837 -8.201 -0.951
O 1.167 -0.175 -1.541 4.669 1.427 -5.730
C 0.312 -0.269 -0.683 -3.191 -1.585 3.931
O -0.862 -0.135 -0.817 -2.286 0.753 -0.227
O 0.845 -0.730 0.462 0.780 0.179 0.096
C -0.060 -0.820 1.515 0.590 -0.477 1.555
C -0.502 0.565 2.035 3.223 -3.585 -2.353
O 0.014 1.542 1.660 0.730 3.360 -0.931
O -1.295 0.383 2.985 -4.181 2.418 4.425
H -0.085 -0.521 -3.256 1.788 2.252 0.647
H 1.669 0.283 -3.543 -2.066 0.241 1.323
H 0.296 1.188 -2.759 -2.320 5.047 0.510
H 0.491 -1.397 2.339 -0.863 1.020 -1.070
H -0.946 -1.360 1.257 -0.464 -0.494 -0.298
H -1.577 1.306 3.364 0.753 -2.354 -0.924

**CP(C)/C=C\C(=O)OCCC(=O)O**

Energy above the relaxed shape: 1.897 eV

26
positions, forces
C 2.032 3.685 -1.454 -1.767 -0.183 -2.889
P 1.438 2.219 -0.597 1.428 -0.717 1.598
C 2.784 0.986 -1.111 -1.491 1.226 -0.984
C 0.111 1.793 -1.637 -3.091 -0.728 -1.504
C -0.738 0.698 -1.540 1.094 1.025 -0.648
C -0.530 -0.391 -0.579 4.561 2.668 3.425
O 0.381 -0.392 0.306 -1.390 0.222 -2.309
O -1.441 -1.248 -0.549 -4.511 -2.034 -1.749
C -1.515 -2.292 0.386 6.454 3.155 3.771
C -1.866 -1.748 1.826 2.487 -4.543 -1.230
C -1.941 -2.928 2.801 0.460 -2.125 -0.056
O -1.763 -4.130 2.577 -0.224 2.356 -0.307
O -2.245 -2.536 4.046 -0.088 4.693 -2.970
H 2.959 4.029 -1.208 2.455 0.847 1.526
H 1.342 4.525 -1.476 -0.232 -0.008 0.602
H 2.181 3.510 -2.535 -0.214 -0.385 0.118
H 3.711 1.401 -0.770 0.568 -0.043 0.078
H 2.576 0.005 -0.750 -0.063 -0.450 0.551
H 2.702 0.969 -2.208 0.522 -0.025 0.281
H -0.243 2.592 -2.370 0.524 -1.083 0.969
H -1.622 0.604 -2.177 0.375 0.121 0.171
H -0.403 -2.626 0.471 -2.046 -0.164 -0.084
H -2.119 -2.999 0.050 -2.678 -2.872 -1.450
H -2.767 -1.361 1.798 -4.600 2.048 -0.056
H -1.219 -1.026 2.203 1.424 1.047 0.337
H -2.239 -3.235 4.595 0.041 -4.045 2.813